## Electron affinities of radicals, calculated (gas phase, 298.15 K, ±2 kJ/mol)

radical: anion | electron affinity (kJ/mol)
CNC(=O)[C](N)C1CC1: CNC(=O)[C-](N)C1CC1 | 76.0
CC(C)c1cocc1[NH]: CC(C)c1cocc1[NH-] | 120.3
CNC(=O)C([NH])C1CC1: CNC(=O)C([NH-])C1CC1 | 160.7
C[N]C(=O)C(N)C1CC1: C[N-]C(=O)C(N)C1CC1 | 274.0